# Heats of reaction (calculated, isolated molecules, 298.15 K, ±0.5 to 1 kcal/mol)

reaction	reaction enthalpy (kcal/mol)	Gibbs energy of reaction (kcal/mol)
O=C(Nc1ncncc1B(O)O)c1ccon1 + O[N+](=O)[O-] -> O=C(Nc1ncncc1B(O)O)c1cc([N+](=O)[O-])on1 + O	-17.0	-15.8
O=C(Nc1ncncc1B(O)O)c1ccon1 + O[N+](=O)[O-] -> O=C(Nc1ncncc1B(O)O)c1nocc1[N+](=O)[O-] + O	-19.6	-17.9
O=C(Nc1ncncc1B(O)O)c1ccon1 + ClCl -> O=C(Nc1nc(Cl)ncc1B(O)O)c1ccon1 + Cl	-27.8	-27.7
C=CNC(S)C=C + O -> C=CNC(S)C(C)O	-13.6	-2.6
C=CNC(S)C=C + C -> C=CC + C=CNCS	4.1	1.8
C=CNC(S)C=C + O -> C=CC(S)NCCO	-3.2	7.4
C=CNC(S)C=C + [H][H] -> C=CNC(S)CC	-30.8	-22.8
O=CC=CC(O)c1ccco1 + BrBr -> O=CC(Br)C(Br)C(O)c1ccco1	-23.8	-11.5
O=CC=CC(O)c1ccco1 + O[N+](=O)[O-] -> O=CC=CC(O)c1ccc([N+](=O)[O-])o1 + O	-24.1	-22.6
O=CC=CC(O)c1ccco1 + C -> Cc1ccco1 + O=CC=CCO	3.6	1.2
O=CC=CC(O)c1ccco1 + O -> O=CC(O)CC(O)c1ccco1	-11.0	1.0
OCn1ccnn1 + O[N+](=O)[O-] -> O=[N+]([O-])c1cnnn1CO + O	-22.9	-20.7
OCn1ccnn1 + ClCl -> OCn1nncc1Cl + Cl	-24.6	-24.0
OCn1ccnn1 + ClCl -> OC(Cl)n1ccnn1 + Cl	-29.0	-28.1
OCn1ccnn1 -> O=Cn1ccnn1 + [H][H]	13.6	5.4
OC(=Cc1ccccc1)CC1CC1 + ClCl -> OC(=Cc1ccccc1)CC1CC1Cl + Cl	-28.6	-27.5
OC(=Cc1ccccc1)CC1CC1 + [H][H] -> OC(Cc1ccccc1)CC1CC1	-22.9	-14.3
OC(=Cc1ccccc1)CC1CC1 + ClCl -> OC(=Cc1ccccc1)CC1(Cl)CC1 + Cl	-29.9	-28.9
OC(=Cc1ccccc1)CC1CC1 + Br -> OC(CC1CC1)C(Br)c1ccccc1	-9.4	1.6
CC(=O)OC1CCCC1F + C -> CC + O=COC1CCCC1F	10.0	9.8
CC(=O)OC1CCCC1F + O -> CC(=O)O + OC1CCCC1F	2.9	1.8
CC(=O)OC1CCCC1F + ClCl -> CC(=O)OC1CCCC1(F)Cl + Cl	-30.8	-29.9
CC(=O)OC1CCCC1F + ClCl -> CC(=O)OC1(Cl)CCCC1F + Cl	-29.7	-28.2